# Conformers of COC(=O)c1nocc1NC(=O)NCC(=O)NC1(C#N)CCCC1 (calculated, gas phase, atoms numbered as in the SMILES, hydrogens last, ±0.1 kcal/mol)

| conformer | shape | ΔE (kcal/mol) |
| --- | --- | --- |
| 1 | C1-O2-C3-O4 0°; O2-C3-C5-N6 4°; C8-C9-N10-C11 -7°; C9-N10-C11-O12 5°; N10-C11-N13-C14 174°; hydrogen bond N10-H···O4 2.06 Å; hydrogen bond N17-H···O12 1.99 Å | 0.00 |
| 2 | C1-O2-C3-O4 0°; O2-C3-C5-N6 -2°; C8-C9-N10-C11 0°; C9-N10-C11-O12 -3°; N10-C11-N13-C14 -176°; hydrogen bond N10-H···O4 2.07 Å; hydrogen bond N17-H···O12 1.98 Å | 1.09 |
| 3 | C1-O2-C3-O4 0°; O2-C3-C5-N6 0°; C8-C9-N10-C11 1°; C9-N10-C11-O12 1°; N10-C11-N13-C14 167°; hydrogen bond N10-H···O4 2.09 Å | 2.32 |
| 4 | C1-O2-C3-O4 0°; O2-C3-C5-N6 -1°; C8-C9-N10-C11 4°; C9-N10-C11-O12 -2°; N10-C11-N13-C14 169°; hydrogen bond N10-H···O4 2.07 Å | 2.62 |
| 5 | C1-O2-C3-O4 0°; O2-C3-C5-N6 -2°; C8-C9-N10-C11 1°; C9-N10-C11-O12 -1°; N10-C11-N13-C14 -165°; hydrogen bond N10-H···O4 2.09 Å | 2.78 |